Conformers of CC(C)[C@H](C)CC(F)(F)F, calculated (gas phase, atoms numbered as in the SMILES, hydrogens last, from a machine-learned potential, ±0.4 kJ/mol):

| conformer | shape | energy above the lowest (kJ/mol) |
| --- | --- | --- |
| 1 | C1-C2-C4-C5 -168°; C2-C4-C6-C7 -168°; C4-C6-C7-F8 170° | 0.0 |
| 2 | C1-C2-C4-C5 58°; C2-C4-C6-C7 -166°; C4-C6-C7-F8 -69° | 0.0 |
| 3 | C1-C2-C4-C5 64°; C2-C4-C6-C7 -60°; C4-C6-C7-F8 -167° | 0.1 |
| 4 | C1-C2-C4-C5 -45°; C2-C4-C6-C7 -144°; C4-C6-C7-F8 -56° | 1.5 |
| 5 | C1-C2-C4-C5 -56°; C2-C4-C6-C7 63°; C4-C6-C7-F8 -63° | 4.3 |